## Computed bond dissociation enthalpies (gas phase, 298.15 K, from a machine-learned potential, ±2 kJ/mol)

### OB(O)N=CC=Cc1ccc(C(F)(F)F)cc1

bond: radicals formed; bond dissociation enthalpy (kJ/mol)
- B-O: hydroxyl radical ([OH]) + O[B]N=CC=Cc1ccc(C(F)(F)F)cc1; 526.8
- B-N: O[B]O + [N]=CC=Cc1ccc(C(F)(F)F)cc1; 447.5
- C-C: [CH]=NB(O)O + [CH]=Cc1ccc(C(F)(F)F)cc1; 424.4
- C-C: [CH]=CC=NB(O)O + FC(F)(F)c1cc[c]cc1; 496.0
- C-C: OB(O)N=CC=Cc1cc[c]cc1 + F[C](F)F; 462.0
- C-F: OB(O)N=CC=Cc1ccc([C](F)F)cc1 + fluorine atom ([F]); 487.0
- O-H: [O]B(O)N=CC=Cc1ccc(C(F)(F)F)cc1 + hydrogen atom ([H]); 470.3
- C-H: OB(O)N=[C]C=Cc1ccc(C(F)(F)F)cc1 + hydrogen atom ([H]); 360.5
- C-H: OB(O)N=C[C]=Cc1ccc(C(F)(F)F)cc1 + hydrogen atom ([H]); 449.1
- C-H: OB(O)N=CC=[C]c1ccc(C(F)(F)F)cc1 + hydrogen atom ([H]); 439.9
- C-H: OB(O)N=CC=Cc1[c]cc(C(F)(F)F)cc1 + hydrogen atom ([H]); 472.8
- C-H: OB(O)N=CC=Cc1c[c]c(C(F)(F)F)cc1 + hydrogen atom ([H]); 477.5

### N#Cc1ccc(C=CCCl)cc1

- C-C: [C]#N + ClCC=Cc1cc[c]cc1; 560.3
- C-C: N#Cc1cc[c]cc1 + [CH]=CCCl; 491.7
- C-C: [CH]=Cc1ccc(C#N)cc1 + [CH2]Cl; 414.7
- C-Cl: [CH2]C=Cc1ccc(C#N)cc1 + chlorine atom ([Cl]); 268.9
- C-H: N#Cc1[c]cc(C=CCCl)cc1 + hydrogen atom ([H]); 479.1
- C-H: N#Cc1c[c]c(C=CCCl)cc1 + hydrogen atom ([H]); 471.8
- C-H: N#Cc1ccc([C]=CCCl)cc1 + hydrogen atom ([H]); 432.6
- C-H: N#Cc1ccc(C=[C]CCl)cc1 + hydrogen atom ([H]); 452.4
- C-H: N#Cc1ccc(C=C[CH]Cl)cc1 + hydrogen atom ([H]); 332.1

### CCC(CCSC)CS(C)(=O)=O

- C-C: methyl radical ([CH3]) + [CH2]C(CCSC)CS(C)(=O)=O; 377.0
- C-C: ethyl radical ([CH2]C) + CSCC[CH]CS(C)(=O)=O; 350.8
- C-C: CC[CH]CS(C)(=O)=O + [CH2]CSC; 361.5
- C-C: [CH2]C(CC)CS(C)(=O)=O + [CH2]SC; 351.4
- C-S: [CH2]CC(CC)CS(C)(=O)=O + C[S]; 312.4
- C-S: CCC(CC[S])CS(C)(=O)=O + methyl radical ([CH3]); 313.4
- C-C: CC[CH]CCSC + [CH2]S(C)(=O)=O; 387.8
- C-S: [CH2]C(CC)CCSC + C[S](=O)=O; 309.6
- C-S: CCC(CCSC)C[S](=O)=O + methyl radical ([CH3]); 302.7
- C-H: [CH2]CC(CCSC)CS(C)(=O)=O + hydrogen atom ([H]); 421.7
- C-H: C[CH]C(CCSC)CS(C)(=O)=O + hydrogen atom ([H]); 411.7
- C-H: CC[C](CCSC)CS(C)(=O)=O + hydrogen atom ([H]); 398.8
- C-H: CCC([CH]CSC)CS(C)(=O)=O + hydrogen atom ([H]); 406.0
- C-H: CCC(C[CH]SC)CS(C)(=O)=O + hydrogen atom ([H]); 389.5
- C-H: [CH2]SCCC(CC)CS(C)(=O)=O + hydrogen atom ([H]); 396.1
- C-H: CCC([CH]S(C)(=O)=O)CCSC + hydrogen atom ([H]); 416.1
- C-H: [CH2]S(=O)(=O)CC(CC)CCSC + hydrogen atom ([H]); 438.4

### OCCc1ccon1

- C-O: hydroxyl radical ([OH]) + [CH2]Cc1ccon1; 403.4
- C-C: [CH2]O + [CH2]c1ccon1; 334.3
- C-C: [CH2]CO + [c]1ccon1; 466.1
- O-H: [O]CCc1ccon1 + hydrogen atom ([H]); 445.8
- C-H: O[CH]Cc1ccon1 + hydrogen atom ([H]); 397.9
- C-H: OC[CH]c1ccon1 + hydrogen atom ([H]); 386.5
- C-H: OCCc1[c]con1 + hydrogen atom ([H]); 508.4
- C-H: OCCc1c[c]on1 + hydrogen atom ([H]); 496.9